# Conformers (computed, isolated molecules, atoms numbered as in the SMILES, hydrogens last, from a machine-learned potential, ±0.1 kcal/mol)

## CS(=O)(=O)[C@H](O)Sc1nnsn1

conformer: shape, relative energy (kcal/mol)
1: C1-S2-C5-O6 -49°; S2-C5-O6-H17 -78°; S2-C5-S7-C8 75°; C5-S7-C8-N9 -151°; hydrogen bond O6-H···N12 1.91 Å, 0.00
2: C1-S2-C5-O6 -77°; S2-C5-O6-H17 -40°; S2-C5-S7-C8 -80°; C5-S7-C8-N9 -19°; hydrogen bond O6-H···O4 2.16 Å, 0.90
3: C1-S2-C5-O6 -76°; S2-C5-O6-H17 -41°; S2-C5-S7-C8 -85°; C5-S7-C8-N9 172°; hydrogen bond O6-H···O3 2.16 Å, 1.32
4: C1-S2-C5-O6 179°; S2-C5-O6-H17 -75°; S2-C5-S7-C8 64°; C5-S7-C8-N9 -132°; hydrogen bond O6-H···N12 2.04 Å, 1.63
5: C1-S2-C5-O6 -59°; S2-C5-O6-H17 -61°; S2-C5-S7-C8 -160°; C5-S7-C8-N9 17°, 2.09

## COC(=O)[C@H]1Cc2[nH]cc(C(=O)Nc3cccnn3)c2[C@@H]1SC

1: C1-O2-C3-O4 -1°; O2-C3-C5-C6 177°; C9-C10-C11-O12 14°; C10-C11-N13-C14 -173°; C11-N13-C14-C15 -3°, 0.00
2: C1-O2-C3-O4 0°; O2-C3-C5-C6 56°; C9-C10-C11-O12 8°; C10-C11-N13-C14 -173°; C11-N13-C14-C15 -4°, 0.88
3: C1-O2-C3-O4 -1°; O2-C3-C5-C6 178°; C9-C10-C11-O12 14°; C10-C11-N13-C14 -178°; C11-N13-C14-C15 1°, 1.07
4: C1-O2-C3-O4 1°; O2-C3-C5-C6 -19°; C9-C10-C11-O12 15°; C10-C11-N13-C14 -174°; C11-N13-C14-C15 -2°, 1.54
5: C1-O2-C3-O4 -2°; O2-C3-C5-C6 175°; C9-C10-C11-O12 161°; C10-C11-N13-C14 177°; C11-N13-C14-C15 0°, 3.70